# Effects of one substituent (computed, isolated molecules, 298.15 K, ±0.5 kcal/mol)

## Bond dissociation enthalpy

substituent	molecule	product	bond dissociation enthalpy (kcal/mol)
bromo	Fc1ccc(CCCBr)cc1	[CH2]Cc1ccc(F)cc1 + [CH2]Br	91.3
hydroxy	OCCCc1ccc(F)cc1	[CH2]O + [CH2]Cc1ccc(F)cc1	87.5
acetamido	CC(=O)NCCCc1ccc(F)cc1	[CH2]NC(C)=O + [CH2]Cc1ccc(F)cc1	84.8
chloro	Fc1ccc(CCCCl)cc1	[CH2]Cc1ccc(F)cc1 + [CH2]Cl	90.0
amino	NCCCc1ccc(F)cc1	[CH2]N + [CH2]Cc1ccc(F)cc1	83.2
H	CCCc1ccc(F)cc1	[CH3] + [CH2]Cc1ccc(F)cc1	90.0
cyclopropyl	Fc1ccc(CCCC2CC2)cc1	[CH2]Cc1ccc(F)cc1 + [CH2]C1CC1	87.0

## Loss of hydrogen from the alcohol

substituent	molecule	product	reaction enthalpy (kcal/mol)
methoxymethyl	COCC(O)CF	COCC(=O)CF + [H][H]	20.6
cyclobutyl	OC(CF)C1CCC1	O=C(CF)C1CCC1 + [H][H]	17.3
methyl	CC(O)CF	CC(=O)CF + [H][H]	17.2
H	OCCF	O=CCF + [H][H]	21.2
cyano	N#CC(O)CF	N#CC(=O)CF + [H][H]	23.5
mercapto	OC(S)CF	O=C(S)CF + [H][H]	11.4
methoxy	COC(O)CF	COC(=O)CF + [H][H]	5.0